Computed bond lengths and angles of CCC(=N)C[SiH3] (gas phase, atoms numbered as in the SMILES, hydrogens last)

bond: length (Å)
C1-C2: 1.518
C2-C3: 1.511
C3=N4: 1.275
C3-C5: 1.501
C5-Si6: 1.880

angle: value (degrees)
C1-C2-C3: 115.3
C2-C3-N4: 125.9
C2-C3-C5: 115.4
N4-C3-C5: 118.7
C3-C5-Si6: 110.8